Conformers, calculated (gas phase, atoms numbered as in the SMILES, hydrogens last, ±0.1 kcal/mol):

C[C@@H](CCC#N)S(C)(=O)=O:

conformer	shape	energy above the lowest (kcal/mol)
1	C1-C2-C3-C4 -158°; C2-C3-C4-C5 58°; C1-C2-S7-C8 67°	0.00
2	C1-C2-C3-C4 -59°; C2-C3-C4-C5 -53°; C1-C2-S7-C8 65°	0.81
3	C1-C2-C3-C4 -67°; C2-C3-C4-C5 -59°; C1-C2-S7-C8 166°	1.09
4	C1-C2-C3-C4 -177°; C2-C3-C4-C5 55°; C1-C2-S7-C8 144°	1.27
5	C1-C2-C3-C4 -154°; C2-C3-C4-C5 62°; C1-C2-S7-C8 -54°	1.36

C[C@@H](CCC#N)c1ccccc1:

conformer	shape	energy above the lowest (kcal/mol)
1	C1-C2-C3-C4 -179°; C2-C3-C4-C5 59°; C1-C2-C7-C8 -58°	0.00
2	C1-C2-C3-C4 -177°; C2-C3-C4-C5 178°; C1-C2-C7-C8 117°	0.86
3	C1-C2-C3-C4 -61°; C2-C3-C4-C5 -57°; C1-C2-C7-C8 123°	1.62
4	C1-C2-C3-C4 68°; C2-C3-C4-C5 -179°; C1-C2-C7-C8 -24°	2.18
5	C1-C2-C3-C4 -64°; C2-C3-C4-C5 -176°; C1-C2-C7-C8 120°	2.32

C[C@@H](CCC(=O)O)Cc1ccccc1:

conformer	shape	energy above the lowest (kcal/mol)
1	C1-C2-C3-C4 -64°; C2-C3-C4-C5 -67°; C3-C4-C5-O6 -16°; C4-C5-O7-H23 178°; C1-C2-C8-C9 64°	0.00
2	C1-C2-C3-C4 -65°; C2-C3-C4-C5 -178°; C3-C4-C5-O6 -7°; C4-C5-O7-H23 179°; C1-C2-C8-C9 173°	0.32

C[C@@H](CCC(=O)O)OS(=O)(=O)O:

conformer	shape	energy above the lowest (kcal/mol)
1	C1-C2-C3-C4 -180°; C2-C3-C4-C5 -73°; C3-C4-C5-O6 118°; C4-C5-O7-H21 178°; C1-C2-O8-S9 100°; hydrogen bond O12-H···O6 1.74 Å	0.00
2	C1-C2-C3-C4 171°; C2-C3-C4-C5 -84°; C3-C4-C5-O6 119°; C4-C5-O7-H21 180°; C1-C2-O8-S9 112°; hydrogen bond O12-H···O6 1.75 Å	2.36
3	C1-C2-C3-C4 170°; C2-C3-C4-C5 60°; C3-C4-C5-O6 -94°; C4-C5-O7-H21 -178°; C1-C2-O8-S9 86°; hydrogen bond O12-H···O6 1.79 Å	2.46
4	C1-C2-C3-C4 56°; C2-C3-C4-C5 -85°; C3-C4-C5-O6 -17°; C4-C5-O7-H21 177°; C1-C2-O8-S9 139°	6.35
5	C1-C2-C3-C4 73°; C2-C3-C4-C5 87°; C3-C4-C5-O6 12°; C4-C5-O7-H21 4°; C1-C2-O8-S9 133°; hydrogen bond O12-H···O6 1.73 Å	6.38